## Conformers (calculated, gas phase, atoms numbered as in the SMILES, hydrogens last, from a machine-learned potential, ±0.1 kcal/mol)

### O=C1OC[C@@H]([C@H]2CO2)[C@@H]1CCO

| conformer | shape | ΔE (kcal/mol) |
| --- | --- | --- |
| 1 | C4-C5-C6-C7 -144°; C5-C9-C10-C11 173°; C9-C10-C11-O12 83°; C10-C11-O12-H24 -55°; hydrogen bond O12-H···O1 1.87 Å | 0.00 |
| 2 | C4-C5-C6-C7 -145°; C5-C9-C10-C11 166°; C9-C10-C11-O12 -64°; C10-C11-O12-H24 170° | 0.81 |
| 3 | C4-C5-C6-C7 86°; C5-C9-C10-C11 179°; C9-C10-C11-O12 77°; C10-C11-O12-H24 -71°; hydrogen bond O12-H···O1 1.99 Å | 0.87 |
| 4 | C4-C5-C6-C7 78°; C5-C9-C10-C11 66°; C9-C10-C11-O12 60°; C10-C11-O12-H24 -88°; hydrogen bond O12-H···O8 1.96 Å | 0.98 |
| 5 | C4-C5-C6-C7 -144°; C5-C9-C10-C11 178°; C9-C10-C11-O12 77°; C10-C11-O12-H24 -69°; hydrogen bond O12-H···O1 1.98 Å | 1.07 |

### O=C1OC[C@@H]([C@H]2CO2)[C@H]1CCO

| conformer | shape | ΔE (kcal/mol) |
| --- | --- | --- |
| 1 | C4-C5-C6-C7 -139°; C5-C9-C10-C11 -67°; C9-C10-C11-O12 -56°; C10-C11-O12-H24 -176° | 0.00 |
| 2 | C4-C5-C6-C7 -148°; C5-C9-C10-C11 -179°; C9-C10-C11-O12 -79°; C10-C11-O12-H24 71°; hydrogen bond O12-H···O1 1.97 Å | 0.18 |
| 3 | C4-C5-C6-C7 -29°; C5-C9-C10-C11 -177°; C9-C10-C11-O12 -78°; C10-C11-O12-H24 69°; hydrogen bond O12-H···O1 1.97 Å | 0.18 |
| 4 | C4-C5-C6-C7 -145°; C5-C9-C10-C11 -162°; C9-C10-C11-O12 62°; C10-C11-O12-H24 72° | 0.47 |
| 5 | C4-C5-C6-C7 -143°; C5-C9-C10-C11 -73°; C9-C10-C11-O12 175°; C10-C11-O12-H24 61° | 0.81 |